Conformers of C1CC[C@H]2C[C@H]3NCC[C@]23CC1, calculated (gas phase, atoms numbered as in the SMILES, hydrogens last, ±0.1 kcal/mol)

| conformer | shape | relative energy (kcal/mol) |
| --- | --- | --- |
| 1 | differs in other angles | 0.00 |
| 2 | differs in other angles | 1.81 |
| 3 | differs in other angles | 4.00 |
| 4 | differs in other angles | 6.11 |